Computed proton affinities (isolated molecules, 298.15 K, from a machine-learned potential, ±0.6 kcal/mol)

**CN(C)CC(=O)Nc1cccc(N)c1**

ion formed	atom	proton affinity (kcal/mol)
C[NH+](C)CC(=O)Nc1cccc(N)c1	N	230.4
CN(C)CC(=[OH+])Nc1cccc(N)c1	O	222.6
CN(C)CC(=O)Nc1cccc([NH3+])c1	N	216.4

**NC(CCc1ccccc1)CC(=O)O**

ion formed	atom	proton affinity (kcal/mol)
[NH3+]C(CCc1ccccc1)CC(=O)O	N	232.0